**Computed enthalpies of isomers (isolated molecules, 298.15 K)**

**C11H14N2O2 (±0.7 kcal/mol)**

isomer,relative enthalpy (kcal/mol)
CN(C)CC(=O)c1cccc(C(N)=O)c1,10.2
CC(=O)NCC(=O)c1cccc(CN)c1,1.2
CC(=O)Nc1cccc(C(=O)CCN)c1,0.0

**C12H16N4O2 (±0.3 kcal/mol)**

isomer,relative enthalpy (kcal/mol)
CC(=O)N[C@@H]1CC[C@H]1NC(=O)Nc1ccccn1,0.0
CC(=O)N[C@@H]1CC[C@@H]1NC(=O)Nc1ccccn1,3.3